**Calculated conformers of CC(=O)[C@H]1NCSC[C@@H]1/N=N/c1ccc2ncnnc2c1 (isolated molecules, atoms numbered as in the SMILES, hydrogens last, ±0.4 kJ/mol)**

conformer: shape, ΔE (kJ/mol)
1: C1-C2-C4-N5 90°; C8-C9-N10-N11 -118°; N10-N11-C12-C13 11°; C2 on C4 equatorial; N10 on C9 equatorial, 0.00
2: C1-C2-C4-N5 41°; C8-C9-N10-N11 -126°; N10-N11-C12-C13 -5°; C2 on C4 axial; N10 on C9 axial, 0.05
3: C1-C2-C4-N5 136°; C8-C9-N10-N11 116°; N10-N11-C12-C13 7°; C2 on C4 equatorial; N10 on C9 equatorial, 0.82
4: C1-C2-C4-N5 41°; C8-C9-N10-N11 -126°; N10-N11-C12-C13 154°; C2 on C4 axial; N10 on C9 axial, 5.02
5: C1-C2-C4-N5 -37°; C8-C9-N10-N11 127°; N10-N11-C12-C13 -21°; C2 on C4 equatorial; N10 on C9 equatorial, 7.33